Reaction thermochemistry, calculated (isolated molecules, 298.15 K, ±3 kJ/mol)

reaction: type | ΔH (kJ/mol) | Gibbs energy of reaction (kJ/mol)
- N#Cc1ccc(CO)nc1 → N#Cc1ccc(C=O)nc1 + hydrogen ([H][H]): loss of hydrogen from the alcohol | 77 | 41
- N#Cc1ccc(Cl)cn1 + nitric acid (O[N+](=O)[O-]) → N#Cc1ccc(Cl)c([N+](=O)[O-])n1 + water (O): nitration of the aromatic ring with nitric acid | -87 | -82
- N#Cc1ccc(F)nc1 + methane (C) → hydrogen cyanide (C#N) + Cc1ccc(F)nc1: exchange of groups with methane | 28 | 23
- N#Cc1ccc(N)nc1 + nitric acid (O[N+](=O)[O-]) → N#Cc1ccc(N)nc1[N+](=O)[O-] + water (O): nitration of the aromatic ring with nitric acid | -97 | -92
- N#Cc1ccc(O)nc1 + water (O) → NC(=O)c1ccc(O)nc1: addition of water to the C≡N bond | -77 | -30
- N#Cc1ccc(S)cn1 + chlorine (ClCl) → N#Cc1ncc(S)cc1Cl + hydrogen chloride (Cl): chlorination of the aromatic ring | -110 | -108